Reaction enthalpies from bond strengths, computed (gas phase, 298.15 K, bond dissociation enthalpies in kJ/mol, ±2 kJ/mol)

CC1(F)CCCCN1 + C (methane) -> CC (ethane) + FC1CCCCN1; broken C-C in CC1(F)CCCCN1 381.8, C-H in C (methane) 438.0; formed C-C in CC (ethane) 376.5, C-H in FC1CCCCN1 407.3; ΔH 819.8 - 783.8 = 36.0 kJ/mol